# Dissociation curves, computed (gas phase, molecules kept rigid in the shapes that they have in contact, zero with the same shapes far apart, machine-learned potential, ±0.004 eV)

## CC#CCCBr and CNC(C)=O, C···H

distance (Å): energy (eV)
- 1.96: -0.079
- 2.16: -0.188
- 2.36: -0.213
- 2.56: -0.200
- 2.76: -0.172
- 3.06: -0.127
- 3.36: -0.090
- 3.86: -0.049
- 4.36: -0.027
- 5.36: -0.009
- 6.36: -0.003
- 8.36: 0.000

## C[C@@H](C[SiH3])N=O and CNC(C)=O, O···C

- 2.64: -0.188
- 2.84: -0.268
- 3.04: -0.287
- 3.24: -0.275
- 3.44: -0.250
- 3.74: -0.205
- 4.04: -0.164
- 4.54: -0.110
- 5.04: -0.074
- 6.04: -0.036
- 7.04: -0.020
- 9.04: -0.008

## CCN=O and CNC, N···N

- 2.75: -0.083
- 2.95: -0.159
- 3.15: -0.176
- 3.35: -0.166
- 3.55: -0.147
- 3.85: -0.114
- 4.15: -0.086
- 4.65: -0.054
- 5.15: -0.034
- 6.15: -0.015
- 7.15: -0.008
- 9.15: -0.003

## COCOCS and CN, O···N

- 2.67: -0.089
- 2.87: -0.180
- 3.07: -0.200
- 3.27: -0.189
- 3.47: -0.167
- 3.77: -0.129
- 4.07: -0.097
- 4.57: -0.059
- 5.07: -0.036
- 6.07: -0.015
- 7.07: -0.007
- 9.07: -0.002

## CN and F, N···H

- 1.25: -0.137
- 1.45: -0.551
- 1.65: -0.636
- 1.85: -0.593
- 2.05: -0.508
- 2.35: -0.378
- 2.65: -0.273
- 3.15: -0.160
- 3.65: -0.098
- 4.65: -0.043
- 5.65: -0.021
- 7.65: -0.008

## N/C=C/CN and O=c1cccc[nH]1, N···H

- 1.52: -0.206
- 1.72: -0.431
- 1.92: -0.482
- 2.12: -0.453
- 2.32: -0.394
- 2.62: -0.296
- 2.92: -0.213
- 3.42: -0.117
- 3.92: -0.062
- 4.92: -0.016
- 5.92: -0.002
- 7.92: 0.003